## Enthalpies of isomers (calculated, gas phase, 298.15 K, ±2 kJ/mol)

### C5H9O7P

isomer                    relative enthalpy (kJ/mol)
COC(=O)CC(=O)COP(=O)(O)O  6.8
CC(=O)OCOC(=O)CP(=O)(O)O  0.0

### C13H15BN2O5

isomer                                       relative enthalpy (kJ/mol)
NCOC(=O)c1ccc(B(O)O)c2c(CCO)nccc12           0.0
O=C(CCO)c1ccc(B(O)O)c(OCc2cc[nH]n2)c1        97.7
NC(=O)[C@@]1(COc2cc3ccncc3o2)CC[C@@H]1B(O)O  107.5

### C5H9O4P

isomer                 relative enthalpy (kJ/mol)
CP(C)OC(=O)CC(=O)O     139.3
COC(=O)C[P@@H]CC(=O)O  228.7
CC(=O)O[P@@H]CCC(=O)O  162.4
CC#CCO[P@@](=O)(O)OC   122.9
CC(=O)OC[P@@H]CC(=O)O  227.4
C=C(C)/C=C/OP(=O)(O)O  0.0